Conformers, computed (isolated molecules, atoms numbered as in the SMILES, hydrogens last, from a machine-learned potential, ±0.1 kcal/mol)

NNc1cnccc1/N=C\c1cncc(COc2cncnc2)n1:

conformer	shape	energy above the lowest (kcal/mol)
1	H25-N1-N2-C3 44°; N1-N2-C3-C4 17°; C7-C8-N9-C10 -81°; N9-C10-C11-C12 -178°; C14-C15-C16-O17 64°; hydrogen bond N1-H···N22 2.16 Å	0.00
2	H25-N1-N2-C3 101°; N1-N2-C3-C4 15°; C7-C8-N9-C10 -71°; N9-C10-C11-C12 160°; C14-C15-C16-O17 75°; hydrogen bond N1-H···N22 2.15 Å	0.19
3	H25-N1-N2-C3 91°; N1-N2-C3-C4 25°; C7-C8-N9-C10 63°; N9-C10-C11-C12 31°; C14-C15-C16-O17 7°	2.69
4	H25-N1-N2-C3 90°; N1-N2-C3-C4 24°; C7-C8-N9-C10 65°; N9-C10-C11-C12 34°; C14-C15-C16-O17 10°	2.70
5	H25-N1-N2-C3 34°; N1-N2-C3-C4 25°; C7-C8-N9-C10 67°; N9-C10-C11-C12 33°; C14-C15-C16-O17 -164°	4.06

O=C(Nc1ccccc1)[C@@H]1CCOCO1:

conformer	shape	energy above the lowest (kcal/mol)
1	O1-C2-N3-C4 2°; C2-N3-C4-C5 176°; O1-C2-C10-C11 -63°; C2 on C10 equatorial; hydrogen bond N3-H···O15 2.03 Å	0.00
2	O1-C2-N3-C4 2°; C2-N3-C4-C5 177°; O1-C2-C10-C11 -50°; hydrogen bond N3-H···O15 2.06 Å	4.89
3	O1-C2-N3-C4 -2°; C2-N3-C4-C5 8°; O1-C2-C10-C11 -60°; hydrogen bond N3-H···O15 2.02 Å	5.39
4	O1-C2-N3-C4 0°; C2-N3-C4-C5 3°; O1-C2-C10-C11 -59°; hydrogen bond N3-H···O15 2.01 Å	5.41
5	O1-C2-N3-C4 -1°; C2-N3-C4-C5 4°; O1-C2-C10-C11 -52°; hydrogen bond N3-H···O15 2.03 Å	5.74